# Reaction energies (calculated, gas phase, 298.15 K, ±0.6 kcal/mol)

| reaction | heat of reaction (kcal/mol) | Gibbs energy of reaction (kcal/mol) |
| --- | --- | --- |
| NCC=CS + methane, C = C=CS + ethylamine, CCN | 4.8 | 2.6 |
| NCC=CS + hydrogen bromide, Br = NCCC(S)Br | -15.5 | -5.2 |
| NCC=CS + hydrogen chloride, Cl = NCCC(S)Cl | -13.4 | -3.2 |
| NCC=CS + methane, C = CC=CS + methylamine, CN | 4.6 | 2.1 |
| NCC=CS + 1,3-butadiene, C=CC=C = NCC1CC=CCC1S | -39.8 | -25.2 |
| NCC=CS + bromine, BrBr = NCC(Br)C(S)Br | -27.0 | -15.9 |
| NCC=CS + chlorine, ClCl = NC(Cl)C=CS + hydrogen chloride, Cl | -34.8 | -34.6 |
| NCC=CS + water, O = NCCC(O)S | -13.3 | -1.8 |
| COC1CSC1OC + chlorine, ClCl = COC1SC(Cl)C1OC + hydrogen chloride, Cl | -28.8 | -28.3 |
| COC1CSC1OC + chlorine, ClCl = COC1SCC1(Cl)OC + hydrogen chloride, Cl | -31.1 | -29.8 |
| COC1CSC1OC + hydrogen peroxide, OO = COC1CS(=O)C1OC + water, O | -50.4 | -49.3 |
| N#CN1CCN(C(N)=O)CC1 + chlorine, ClCl = N#CN1CCN(C(N)=O)CC1Cl + hydrogen chloride, Cl | -27.8 | -27.2 |
| N#CN1CCN(C(N)=O)CC1 + water, O = ammonia, N + N#CN1CCN(C(=O)O)CC1 | -1.6 | -1.7 |
| N#CN1CCN(C(N)=O)CC1 + water, O = NC(=O)N1CCN(C(N)=O)CC1 | -30.1 | -18.5 |
| N#CN1CCN(C(N)=O)CC1 + chlorine, ClCl = N#CN1CCN(C(N)=O)C(Cl)C1 + hydrogen chloride, Cl | -32.0 | -31.3 |
| CC(=O)CC(C)(N)O + methanol, CO = COC(C)(O)CC(C)(N)O | -8.5 | 5.4 |
| CC(=O)CC(C)(N)O + hydrogen, [H][H] = CC(O)CC(C)(N)O | -13.1 | -3.8 |
| CC(=O)CC(C)(N)O + methylamine, CN = CN=C(C)CC(C)(N)O + water, O | -1.1 | 0.1 |
| CC(=O)CC(C)(N)O = CC(=O)C=C(C)N + water, O | 3.4 | -8.9 |
| CC(=O)CC(C)(N)O + water, O = CC(N)(O)CC(C)(O)O | -7.2 | 5.7 |
| CC(=O)CC(C)(N)O + hydroxylamine, NO = CC(CC(C)(N)O)=NO + water, O | -8.7 | -7.6 |
| CC(=O)CC(C)(N)O + hydrogen cyanide, C#N = CC(N)(O)CC(C)(O)C#N | -8.4 | 3.9 |
| CC(=O)CC(C)(N)O + methane, C = ethane, CC + CC(=O)CC(N)O | 7.7 | 6.2 |